## Conformers of NC(=O)c1cccc(C(=O)NCC2CC2)c1 (computed, gas phase, atoms numbered as in the SMILES, hydrogens last, ±0.4 kJ/mol)

conformer: shape, ΔE (kJ/mol)
1: H17-N1-C2-O3 9°; N1-C2-C4-C5 -18°; C7-C8-C9-O10 20°; C8-C9-N11-C12 176°; C9-N11-C12-C13 -92°, 0.00
2: H17-N1-C2-O3 -164°; N1-C2-C4-C5 -164°; C7-C8-C9-O10 159°; C8-C9-N11-C12 -175°; C9-N11-C12-C13 -173°, 0.02
3: H17-N1-C2-O3 160°; N1-C2-C4-C5 -18°; C7-C8-C9-O10 20°; C8-C9-N11-C12 176°; C9-N11-C12-C13 169°, 0.17
4: H17-N1-C2-O3 167°; N1-C2-C4-C5 169°; C7-C8-C9-O10 162°; C8-C9-N11-C12 -173°; C9-N11-C12-C13 80°, 1.19
5: H17-N1-C2-O3 -160°; N1-C2-C4-C5 17°; C7-C8-C9-O10 -21°; C8-C9-N11-C12 175°; C9-N11-C12-C13 -100°, 1.55